# Conformers, calculated (gas phase, atoms numbered as in the SMILES, hydrogens last, from a machine-learned potential, ±0.1 kcal/mol)

## CC(=O)O[C@@H](C)CC[N+](=O)[O-]

conformer: shape | relative energy (kcal/mol)
1: C1-C2-O4-C5 176°; C2-O4-C5-C6 88°; O4-C5-C7-C8 60°; C5-C7-C8-N9 -74°; C7-C8-N9-O10 -56° | 0.00
2: C1-C2-O4-C5 177°; C2-O4-C5-C6 83°; O4-C5-C7-C8 57°; C5-C7-C8-N9 59°; C7-C8-N9-O10 59° | 0.40
3: C1-C2-O4-C5 -178°; C2-O4-C5-C6 143°; O4-C5-C7-C8 64°; C5-C7-C8-N9 178°; C7-C8-N9-O10 -84° | 0.99
4: C1-C2-O4-C5 -180°; C2-O4-C5-C6 161°; O4-C5-C7-C8 150°; C5-C7-C8-N9 64°; C7-C8-N9-O10 -107° | 1.61

## C=C[C@@H](Cl)N1C[C@@H](C(F)F)Cc2sc(SC)c(CO)c21

1: C1-C2-C3-Cl4 113°; C2-C3-N5-C6 -65°; C6-C7-C8-F9 177°; S13-C14-S15-C16 85°; C14-C17-C18-O19 -96° | 0.00
2: C1-C2-C3-Cl4 4°; C2-C3-N5-C6 -58°; C6-C7-C8-F9 60°; S13-C14-S15-C16 -80°; C14-C17-C18-O19 -99° | 0.23
3: C1-C2-C3-Cl4 115°; C2-C3-N5-C6 -57°; C6-C7-C8-F9 -60°; S13-C14-S15-C16 81°; C14-C17-C18-O19 -97° | 1.36
4: C1-C2-C3-Cl4 1°; C2-C3-N5-C6 -58°; C6-C7-C8-F9 60°; S13-C14-S15-C16 84°; C14-C17-C18-O19 135° | 2.04
5: C1-C2-C3-Cl4 -143°; C2-C3-N5-C6 -64°; C6-C7-C8-F9 -61°; S13-C14-S15-C16 -99°; C14-C17-C18-O19 126° | 2.33

## C=C[C@@H](Cl)N1C[C@H](C(F)F)Cc2sc(SC)c(CO)c21

1: C1-C2-C3-Cl4 123°; C2-C3-N5-C6 -45°; C6-C7-C8-F9 64°; S13-C14-S15-C16 -89°; C14-C17-C18-O19 92° | 0.00
2: C1-C2-C3-Cl4 123°; C2-C3-N5-C6 -45°; C6-C7-C8-F9 -56°; S13-C14-S15-C16 -88°; C14-C17-C18-O19 92° | 0.17
3: C1-C2-C3-Cl4 127°; C2-C3-N5-C6 -53°; C6-C7-C8-F9 61°; S13-C14-S15-C16 82°; C14-C17-C18-O19 128° | 0.48
4: C1-C2-C3-Cl4 4°; C2-C3-N5-C6 -57°; C6-C7-C8-F9 62°; S13-C14-S15-C16 81°; C14-C17-C18-O19 36° | 0.67

## NC[C@@H]1CCCC[C@H]1Cc1ocnc1NN

1: H17-N1-C2-C3 -179°; N1-C2-C3-C4 78°; C7-C8-C9-C10 -81°; C8-C9-C10-O11 101°; N13-C14-N15-N16 -32°; C2 on C3 equatorial; C9 on C8 equatorial; hydrogen bond N15-H···N1 2.25 Å | 0.00
2: H17-N1-C2-C3 51°; N1-C2-C3-C4 -71°; C7-C8-C9-C10 60°; C8-C9-C10-O11 -98°; N13-C14-N15-N16 45°; C2 on C3 equatorial; C9 on C8 equatorial | 1.22
3: H17-N1-C2-C3 -168°; N1-C2-C3-C4 -57°; C7-C8-C9-C10 -53°; C8-C9-C10-O11 -67°; N13-C14-N15-N16 -148°; C2 on C3 equatorial; C9 on C8 equatorial | 2.53
4: H17-N1-C2-C3 -58°; N1-C2-C3-C4 -59°; C7-C8-C9-C10 -60°; C8-C9-C10-O11 103°; N13-C14-N15-N16 143°; C2 on C3 equatorial; C9 on C8 equatorial | 2.89
5: H17-N1-C2-C3 64°; N1-C2-C3-C4 -149°; C7-C8-C9-C10 -60°; C8-C9-C10-O11 106°; N13-C14-N15-N16 153°; C2 on C3 equatorial; C9 on C8 equatorial | 3.42

## CS(=O)(=O)c1cccc(/C=C\CC(N)=O)c1

1: C1-S2-C5-C6 98°; C8-C9-C10-C11 135°; C10-C11-C12-C13 114°; C11-C12-C13-N14 -120°; C12-C13-N14-H27 -179°; hydrogen bond N14-H···O4 2.18 Å | 0.00
2: C1-S2-C5-C6 98°; C8-C9-C10-C11 -147°; C10-C11-C12-C13 47°; C11-C12-C13-N14 37°; C12-C13-N14-H27 -19° | 1.58

## C/C=C/C=N/C1CCC1

1: C2-C3-C4-N5 180°; C4-N5-C6-C7 128° | 0.00
2: C2-C3-C4-N5 -180°; C4-N5-C6-C7 133° | 0.73
3: C2-C3-C4-N5 1°; C4-N5-C6-C7 128° | 2.68
4: C2-C3-C4-N5 -180°; C4-N5-C6-C7 54° | 2.98
5: C2-C3-C4-N5 -180°; C4-N5-C6-C7 -52° | 4.83